## Bond strengths (computed, isolated molecules, 298.15 K, some bonds left out, ±0.6 kcal/mol)

### O=Cc1cc(NC(=O)COc2conn2)ccc1Cl

bond: radicals formed; bond dissociation enthalpy (kcal/mol)
C-N: [NH]c1ccc(Cl)c(C=O)c1 + O=[C]COc1conn1; 86.3
C-C: O=[C]Nc1ccc(Cl)c(C=O)c1 + [CH2]Oc1conn1; 86.4
C-H: O=[C]c1cc(NC(=O)COc2conn2)ccc1Cl + [H]; 91.8
C-H: O=Cc1cc(NC(=O)[CH]Oc2conn2)ccc1Cl + [H]; 91.9
C-Cl: O=Cc1[c]ccc(NC(=O)COc2conn2)c1 + [Cl]; 96.1
N-H: O=Cc1cc([N]C(=O)COc2conn2)ccc1Cl + [H]; 98.3
C-C: [CH]=O + O=C(COc1conn1)Nc1c[c]c(Cl)cc1; 99.3
C-O: [O]CC(=O)Nc1ccc(Cl)c(C=O)c1 + [c]1conn1; 105.7
C-N: O=Cc1c[c]ccc1Cl + [NH]C(=O)COc1conn1; 112.8
C-H: O=Cc1cc(NC(=O)COc2conn2)[c]cc1Cl + [H]; 113.8
C-H: O=Cc1cc(NC(=O)COc2conn2)c[c]c1Cl + [H]; 114.7
C-H: O=Cc1[c]c(NC(=O)COc2conn2)ccc1Cl + [H]; 115.6

### CSN1CCC(C(C)C)C1

C-S: [CH3] + CC(C)C1CCN([S])C1; 55.6
N-S: C[S] + CC(C)C1CC[N]C1; 58.8
C-C: CSN1C[CH]CC1 + C[CH]C; 85.5
C-C: C[CH]C1CCN(SC)C1 + [CH3]; 88.6
C-H: CSN1[CH]CC(C(C)C)C1 + [H]; 90.5
C-H: CSN1[CH]C(C(C)C)CC1 + [H]; 91.4
C-H: [CH2]SN1CCC(C(C)C)C1 + [H]; 94.0
C-H: CSN1CC[C](C(C)C)C1 + [H]; 97.4
C-H: CSN1C[CH]C(C(C)C)C1 + [H]; 97.7
C-H: CSN1CCC([C](C)C)C1 + [H]; 97.7
C-H: [CH2]C(C)C1CCN(SC)C1 + [H]; 102.0

### CC1(Cl)CCCCCC2CCCCC21

C-Cl: C[C]1CCCCCC2CCCCC12 + [Cl]; 78.3
C-C: [CH3] + Cl[C]1CCCCCC2CCCCC12; 78.9
C-H: CC1(Cl)[CH]CCCCC2CCCCC21 + [H]; 89.0
C-H: CC1(Cl)CCCCCC2CCCC[C]21 + [H]; 89.1
C-H: CC1(Cl)CCCCC[C]2CCCCC21 + [H]; 91.6
C-H: CC1(Cl)CCCC[CH]C2CCCCC21 + [H]; 93.3
C-H: CC1(Cl)CCC[CH]CC2CCCCC21 + [H]; 93.6
C-H: CC1(Cl)C[CH]CCCC2CCCCC21 + [H]; 94.2
C-H: CC1(Cl)CC[CH]CCC2CCCCC21 + [H]; 95.4
C-H: CC1(Cl)CCCCCC2[CH]CCCC21 + [H]; 96.2
C-H: CC1(Cl)CCCCCC2CC[CH]CC21 + [H]; 96.7
C-H: CC1(Cl)CCCCCC2C[CH]CCC21 + [H]; 97.1
C-H: CC1(Cl)CCCCCC2CCC[CH]C21 + [H]; 98.6
C-H: [CH2]C1(Cl)CCCCCC2CCCCC21 + [H]; 101.9